## Bond strengths, calculated (gas phase, 298.15 K, ±0.02 eV)

### CCCOC(=O)C(N)C(N)=O

| bond | radicals formed | bond dissociation enthalpy (eV) |
| --- | --- | --- |
| C-C | [CH3] + [CH2]COC(=O)C(N)C(N)=O | 3.941 |
| C-C | [CH2]C + [CH2]OC(=O)C(N)C(N)=O | 3.917 |
| C-O | [CH2]CC + NC(=O)C(N)C([O])=O | 3.972 |
| C-O | CCC[O] + NC(=O)C(N)[C]=O | 4.408 |
| C-C | CCCO[C]=O + N[CH]C(N)=O | 3.261 |
| C-N | CCCOC(=O)[CH]C(N)=O + [NH2] | 3.421 |
| C-C | CCCOC(=O)[CH]N + N[C]=O | 2.988 |
| C-N | CCCOC(=O)C(N)[C]=O + [NH2] | 4.393 |
| C-H | [CH2]CCOC(=O)C(N)C(N)=O + [H] | 4.411 |
| C-H | C[CH]COC(=O)C(N)C(N)=O + [H] | 4.292 |
| C-H | CC[CH]OC(=O)C(N)C(N)=O + [H] | 4.286 |
| C-H | CCCOC(=O)[C](N)C(N)=O + [H] | 3.092 |
| N-H | CCCOC(=O)C([NH])C(N)=O + [H] | 4.416 |
| N-H | CCCOC(=O)C(N)C([NH])=O + [H] | 5.017 |

### CCCOC(=O)C(N)NC(C)=O

| bond | radicals formed | bond dissociation enthalpy (eV) |
| --- | --- | --- |
| C-C | [CH3] + [CH2]COC(=O)C(N)NC(C)=O | 4.027 |
| C-C | [CH2]C + [CH2]OC(=O)C(N)NC(C)=O | 3.899 |
| C-O | [CH2]CC + CC(=O)NC(N)C([O])=O | 3.972 |
| C-O | CCC[O] + CC(=O)NC(N)[C]=O | 4.414 |
| C-C | CCCO[C]=O + CC(=O)N[CH]N | 3.738 |
| C-N | CCCOC(=O)[CH]NC(C)=O + [NH2] | 3.148 |
| C-N | CCCOC(=O)[CH]N + CC([NH])=O | 3.433 |
| C-N | CCCOC(=O)C([NH])N + C[C]=O | 4.235 |
| C-C | CCCOC(=O)C(N)N[C]=O + [CH3] | 3.899 |
| C-H | [CH2]CCOC(=O)C(N)NC(C)=O + [H] | 4.418 |
| C-H | C[CH]COC(=O)C(N)NC(C)=O + [H] | 4.292 |
| C-H | CC[CH]OC(=O)C(N)NC(C)=O + [H] | 4.287 |
| C-H | CCCOC(=O)[C](N)NC(C)=O + [H] | 3.265 |
| N-H | CCCOC(=O)C([NH])NC(C)=O + [H] | 4.451 |
| N-H | CCCOC(=O)C(N)[N]C(C)=O + [H] | 4.768 |
| C-H | [CH2]C(=O)NC(N)C(=O)OCCC + [H] | 4.271 |

### c1noc2c1CCCN2

| bond | radicals formed | bond dissociation enthalpy (eV) |
| --- | --- | --- |
| C-H | [c]1noc2c1CCCN2 + [H] | 5.005 |
| C-H | [CH]1CCNc2oncc21 + [H] | 3.841 |
| C-H | [CH]1CNc2oncc2C1 + [H] | 4.346 |
| C-H | [CH]1CCc2cnoc2N1 + [H] | 4.013 |
| N-H | c1noc2c1CCC[N]2 + [H] | 3.626 |

### O=C(CBr)OCCO

| bond | radicals formed | bond dissociation enthalpy (eV) |
| --- | --- | --- |
| C-C | O=[C]OCCO + [CH2]Br | 3.890 |
| C-Br | [CH2]C(=O)OCCO + [Br] | 2.743 |
| C-O | O=[C]CBr + [O]CCO | 4.252 |
| C-O | [O]C(=O)CBr + [CH2]CO | 3.963 |
| C-C | [CH2]OC(=O)CBr + [CH2]O | 3.815 |
| C-O | [CH2]COC(=O)CBr + [OH] | 4.162 |
| C-H | O=C([CH]Br)OCCO + [H] | 4.064 |
| C-H | O=C(CBr)O[CH]CO + [H] | 4.340 |
| C-H | O=C(CBr)OC[CH]O + [H] | 3.983 |
| O-H | [O]CCOC(=O)CBr + [H] | 4.654 |

### COC(=O)CC(O)CC(C)=O

| bond | radicals formed | bond dissociation enthalpy (eV) |
| --- | --- | --- |
| C-O | [CH3] + CC(=O)CC(O)CC([O])=O | 3.836 |
| C-O | C[O] + CC(=O)CC(O)C[C]=O | 4.372 |
| C-C | CO[C]=O + [CH2]C(O)CC(C)=O | 4.132 |
| C-C | [CH2]C(=O)OC + CC(=O)C[CH]O | 3.618 |
| C-O | COC(=O)C[CH]CC(C)=O + [OH] | 4.245 |
| C-C | COC(=O)C[CH]O + [CH2]C(C)=O | 3.542 |
| C-C | [CH2]C(O)CC(=O)OC + C[C]=O | 3.696 |
| C-C | COC(=O)CC(O)C[C]=O + [CH3] | 3.699 |
| C-H | [CH2]OC(=O)CC(O)CC(C)=O + [H] | 4.315 |
| C-H | COC(=O)[CH]C(O)CC(C)=O + [H] | 4.133 |
| C-H | COC(=O)C[C](O)CC(C)=O + [H] | 4.039 |
| O-H | COC(=O)CC([O])CC(C)=O + [H] | 4.678 |
| C-H | COC(=O)CC(O)[CH]C(C)=O + [H] | 4.050 |
| C-H | [CH2]C(=O)CC(O)CC(=O)OC + [H] | 4.184 |

### CSc1cc(C=O)cc(NC(C)=O)c1

| bond | radicals formed | bond dissociation enthalpy (eV) |
| --- | --- | --- |
| C-S | [CH3] + CC(=O)Nc1cc([S])cc(C=O)c1 | 3.023 |
| C-S | C[S] + CC(=O)Nc1c[c]cc(C=O)c1 | 3.793 |
| C-C | CSc1c[c]cc(NC(C)=O)c1 + [CH]=O | 4.320 |
| C-N | CSc1c[c]cc(C=O)c1 + CC([NH])=O | 4.804 |
| C-N | CSc1cc([NH])cc(C=O)c1 + C[C]=O | 3.678 |
| C-C | CSc1cc(C=O)cc(N[C]=O)c1 + [CH3] | 3.841 |
| C-H | [CH2]Sc1cc(C=O)cc(NC(C)=O)c1 + [H] | 4.109 |
| C-H | CSc1[c]c(C=O)cc(NC(C)=O)c1 + [H] | 4.978 |
| C-H | CSc1cc([C]=O)cc(NC(C)=O)c1 + [H] | 3.967 |
| C-H | CSc1cc(C=O)[c]c(NC(C)=O)c1 + [H] | 4.991 |
| N-H | CSc1cc(C=O)cc([N]C(C)=O)c1 + [H] | 4.267 |
| C-H | [CH2]C(=O)Nc1cc(C=O)cc(SC)c1 + [H] | 4.288 |
| C-H | CSc1[c]c(NC(C)=O)cc(C=O)c1 + [H] | 4.853 |